# Dissociation curves, computed (isolated molecules, molecules kept rigid in the shapes that they have in contact, zero with the same shapes far apart, machine-learned potential, ±0.1 kcal/mol)

## OCCC1C=C1 and CO (methanol), O···H

distance (Å),energy (kcal/mol)
1.50,-1.5
1.70,-5.3
1.90,-6.2
2.10,-5.8
2.30,-4.9
2.60,-3.7
2.90,-2.7
3.40,-1.7
3.90,-1.1
4.90,-0.5
5.90,-0.3
7.90,-0.1

## CSC (dimethyl sulfide) and Br (hydrogen bromide), S···Br

distance (Å),energy (kcal/mol)
3.19,-2.7
3.39,-5.9
3.59,-6.7
3.79,-6.3
3.99,-5.4
4.29,-4.1
4.59,-2.9
5.09,-1.6
5.59,-0.9
6.59,-0.3
7.59,-0.1
9.59,0.0

## C=CC(=C)CF and COC (dimethyl ether), C···O

distance (Å),energy (kcal/mol)
2.86,-2.0
3.06,-3.3
3.26,-3.6
3.46,-3.5
3.66,-3.1
3.96,-2.5
4.26,-1.9
4.76,-1.2
5.26,-0.8
6.26,-0.4
7.26,-0.2
9.26,-0.1

## C=CCCC=O and N (ammonia), O···H

distance (Å),energy (kcal/mol)
1.82,-2.6
2.02,-4.4
2.22,-4.8
2.42,-4.6
2.62,-4.1
2.92,-3.3
3.22,-2.6
3.72,-1.7
4.22,-1.1
5.22,-0.5
6.22,-0.3
8.22,-0.1

## C#C (acetylene) and C#C (acetylene), C···C

distance (Å),energy (kcal/mol)
3.34,-0.6
3.54,-1.3
3.74,-1.5
3.94,-1.4
4.14,-1.2
4.44,-0.9
4.74,-0.7
5.24,-0.4
5.74,-0.3
6.74,-0.1
7.74,-0.1
9.74,0.0

## FCC(F)F and CO (methanol), C···O

distance (Å),energy (kcal/mol)
2.74,-2.1
2.94,-4.2
3.14,-4.7
3.34,-4.4
3.54,-3.9
3.84,-3.1
4.14,-2.4
4.64,-1.5
5.14,-1.0
6.14,-0.5
7.14,-0.3
9.14,-0.1